**Bond lengths and angles of NC[C@@H]1NCC[C@H]2[C@@H]1CCC[C@H]2C(F)(F)F (computed, isolated molecules, atoms numbered as in the SMILES, hydrogens last)**

bond: length (Å)
- N1-C2: 1.463
- C2-C3: 1.518
- C3-N4: 1.453
- N4-C5: 1.454
- C5-C6: 1.521
- C6-C7: 1.532
- C7-C8: 1.541
- C8-C9: 1.529
- C9-C10: 1.525
- C10-C11: 1.523
- C11-C12: 1.527
- C12-C13: 1.511
- C13-F14: 1.341
- C13-F15: 1.343
- C13-F16: 1.341
- C8-C3: 1.529
- C12-C7: 1.535

angle: value (degrees)
- N1-C2-C3: 109.2
- C2-C3-N4: 109.1
- C2-C3-C8: 113.7
- N4-C3-C8: 109.7
- C3-N4-C5: 111.3
- N4-C5-C6: 109.5
- C5-C6-C7: 110.2
- C6-C7-C8: 111.1
- C6-C7-C12: 114.9
- C8-C7-C12: 108.9
- C7-C8-C9: 111.9
- C7-C8-C3: 108.7
- C9-C8-C3: 113.4
- C8-C9-C10: 111.5